**Computed geometry (isolated molecules, Å, at the energy minimum)**

C[C@H](c1cnc2ccccc2c1)[C@H]1CC[C@@H](Sc2cncs2)C1, C19H20N2S2

Rotational constants (GHz): 0.332, 0.211, 0.164

43
C19H20N2S2
H -1.1257 1.2824 -0.5380
H -3.5450 1.0677 -2.2620
H -1.5265 2.2389 -1.9576
S -1.4366 -0.0200 1.8708
C 1.8078 -0.2428 -3.1051
H 1.5430 0.0118 -4.1313
H 2.3485 2.7136 4.5180
H -2.8992 -0.9331 -3.1989
H 1.8060 3.2311 2.1698
H 1.5428 -1.8099 -0.8278
C -3.0104 -1.8536 1.1401
C 1.5036 1.4000 0.1800
C 1.3677 0.3488 -0.6906
C 1.6199 -0.9514 -0.1712
H -3.1620 -1.6518 -1.6151
C 2.3748 -0.4445 3.2879
C -0.5447 0.3127 -2.3692
C 1.8495 1.1695 1.5306
H 2.5341 -1.4756 3.5709
H 2.7100 0.3654 5.2282
H -0.3949 -1.9144 3.0228
H 2.8671 -0.0339 -2.9625
N -2.1065 -2.4933 1.9425
H -0.8249 -1.3486 -1.0142
H -3.8206 -2.4102 0.6945
C 2.4729 0.5792 4.1956
C 2.2681 1.9181 3.7910
C -1.2221 -1.6414 2.3859
C -2.5967 -0.8926 -2.1511
C 0.9541 0.5645 -2.1275
H -0.7200 0.4910 -3.4368
H 1.3334 2.4165 -0.1572
H -0.7096 -1.8620 -2.7021
C -1.0849 -1.0811 -2.0413
H 1.1253 1.6248 -2.3397
C -1.4819 1.2221 -1.5677
C -2.8587 0.5296 -1.6081
C -2.8189 -0.5087 0.9585
S -3.7685 0.5769 -0.0221
C 2.0569 -0.1703 1.9364
C 1.9669 2.2085 2.4852
N 1.9484 -1.2188 1.0713
H 1.6578 -1.3147 -2.9832

C[C@H](c1cnc2ccccc2c1)[C@@H]1CC[C@H](Sc2cncs2)C1, C19H20N2S2

Rotational constants (GHz): 0.317, 0.232, 0.170

43
C19H20N2S2
S -2.0598 -1.3917 1.7707
H -4.6373 -1.1796 -3.0310
C -2.5095 1.1504 -1.7994
C 2.7627 -1.3628 0.9933
C 1.5364 -1.6837 1.8437
C -0.1074 0.8802 -1.2260
C 2.5512 2.0646 -0.8990
N -0.2565 -1.7752 -2.1191
H 2.2514 -0.4920 3.4773
H 0.7420 0.9556 1.2836
C -2.5848 -1.5366 -2.5930
C 2.6985 0.1642 0.7330
H -3.8995 -0.5896 0.3658
C -3.1622 -0.2721 1.0874
S -0.0210 -0.3093 3.7942
C 1.6890 0.7089 1.7699
C -1.9719 1.0629 2.3482
N -3.0157 0.9675 1.4702
C 2.3684 0.5597 -0.7242
C -1.3334 0.3670 -1.7107
C 0.8621 -1.2408 -1.6913
H 1.9043 2.6256 -0.2237
C 1.0125 0.0863 -1.2002
H 3.6831 0.5917 0.9328
C -1.3119 -0.1018 2.6413
H 1.7363 -1.8810 -1.7406
H 2.3261 2.3760 -1.9183
H 2.0401 1.6025 2.2828
C 1.4483 -0.4511 2.7353
C -3.7118 -0.7573 -2.6651
H 2.8100 -1.9469 0.0768
H 3.5796 2.3437 -0.6716
H 3.1110 0.0568 -1.3523
H -2.5860 -2.5732 -2.8984
C -1.3682 -0.9847 -2.1267
H 0.6464 -1.7448 1.2133
H -0.0730 1.9120 -0.8998
C -3.6725 0.6006 -2.2731
H -4.5681 1.2021 -2.3370
H -2.4805 2.1799 -1.4688
H 3.6645 -1.5926 1.5632
H 1.6210 -2.6100 2.4088
H -1.7138 2.0187 2.7778

C[C@H](c1cnc2ccccc2c1)[C@@H]1CC[C@@H](Sc2cncs2)C1, C19H20N2S2

Rotational constants (GHz): 0.360, 0.165, 0.144

43
C19H20N2S2
H -2.2271 -2.7515 -1.7363
H -1.1518 0.9889 -0.8653
C -0.7914 1.4490 1.2036
H -4.5825 0.6351 -1.1097
H 1.6538 -4.6660 -0.4743
C 3.4056 -2.0404 1.7841
C -3.8766 -0.1322 -0.8318
C 0.7847 -0.9534 -1.2305
C -0.5449 1.6962 -0.2863
C 3.0064 -4.3395 1.1614
H -0.0400 2.0035 1.7746
H -2.1793 2.6007 2.4265
C 0.9164 1.5280 -0.7067
C 2.5219 -1.6106 0.7651
C 2.2217 -0.2477 0.5325
H -0.7117 0.4038 1.4952
C 2.1490 -3.9490 0.1650
C -2.1802 2.0528 1.4842
H -2.8570 3.9542 0.6190
N -3.5091 -1.0803 -1.7472
H 2.6799 0.5112 1.1567
C -2.6656 -1.9197 -1.2066
H 4.3135 -3.7006 2.7606
S -2.2718 -1.6155 0.4318
C 1.1467 1.9445 -2.1591
C -2.4692 2.9912 0.2920
H 0.4958 1.3892 -2.8353
C 1.3459 0.1021 -0.4602
S -3.4987 0.8198 1.7877
H -0.4864 3.8336 -0.0215
N 1.0242 -2.2308 -1.0529
H 0.0886 -0.7117 -2.0270
C -1.1476 3.0884 -0.4750
C -3.3062 -0.2339 0.4105
H 0.9404 3.0048 -2.2959
H 2.1782 1.7563 -2.4546
H 1.5246 2.1718 -0.0617
H -3.2220 2.5380 -0.3530
H -1.2960 3.3609 -1.5186
H 3.2011 -5.3897 1.3260
C 3.6413 -3.3771 1.9786
C 1.8882 -2.5762 -0.0537
H 3.8868 -1.2982 2.4078